**Isomers, computed (isolated molecules, 298.15 K, machine-learned potential, ±0.01 eV)**

**C8H8**

isomer: ΔH relative to the lowest isomer listed (eV)
C#C/C=C\C=C\C=C: 0.000
C#C/C=C/C=C/C=C: 0.009
C#C/C=C\C=C/C=C: 0.074
C#C/C=C/C=C\C=C: 0.075

**C10H18N4O2S**

NNc1cc([C@H](CO)[C@@H]2CSC[C@@H]2NO)c[nH]1: 0.000
NNc1cc([C@H](CO)[C@H]2CSC[C@H]2NO)c[nH]1: 0.025
NNc1cc([C@H](CO)[C@H]2CSC[C@@H]2NO)c[nH]1: 0.036
NNc1cc([C@H](CO)[C@@H]2CSC[C@H]2NO)c[nH]1: 0.068